Enthalpies of homolysis, computed (gas phase, 298.15 K, ±0.6 kcal/mol)

CCc1cc(C)cc([N+](=O)[O-])n1

bond: radicals formed, enthalpy of homolysis (kcal/mol)
C-N: CCc1cc(C)c[c]n1 + O=[N+][O-], 67.0
C-C: [CH3] + [CH2]c1cc(C)cc([N+](=O)[O-])n1, 79.6
C-H: C[CH]c1cc(C)cc([N+](=O)[O-])n1 + [H], 87.3
C-H: [CH2]c1cc(CC)nc([N+](=O)[O-])c1 + [H], 91.2
C-C: [CH2]C + Cc1c[c]nc([N+](=O)[O-])c1, 101.1
C-H: [CH2]Cc1cc(C)cc([N+](=O)[O-])n1 + [H], 102.1
C-C: CCc1c[c]cc([N+](=O)[O-])n1 + [CH3], 104.7
C-H: CCc1[c]c(C)cc([N+](=O)[O-])n1 + [H], 113.7
C-H: CCc1cc(C)[c]c([N+](=O)[O-])n1 + [H], 115.3

CCc1cc(C2CC2)nc(S(C)(=O)=O)c1

C-S: CCc1cc(C2CC2)nc([S](=O)=O)c1 + [CH3], 72.5
C-S: CCc1c[c]nc(C2CC2)c1 + C[S](=O)=O, 77.3
C-C: [CH3] + [CH2]c1cc(C2CC2)nc(S(C)(=O)=O)c1, 79.0
C-H: C[CH]c1cc(C2CC2)nc(S(C)(=O)=O)c1 + [H], 87.9
C-H: CCc1cc([C]2CC2)nc(S(C)(=O)=O)c1 + [H], 101.4
C-H: [CH2]Cc1cc(C2CC2)nc(S(C)(=O)=O)c1 + [H], 102.1
C-C: [CH2]C + CS(=O)(=O)c1c[c]cc(C2CC2)n1, 103.3
C-H: [CH2]S(=O)(=O)c1cc(CC)cc(C2CC2)n1 + [H], 104.7
C-H: CCc1cc(C2[CH]C2)nc(S(C)(=O)=O)c1 + [H], 109.0
C-C: CCc1c[c]nc(S(C)(=O)=O)c1 + [CH]1CC1, 112.6
C-H: CCc1[c]c(C2CC2)nc(S(C)(=O)=O)c1 + [H], 113.5
C-H: CCc1[c]c(S(C)(=O)=O)nc(C2CC2)c1 + [H], 116.1